Geometry, calculated (isolated molecules, Å, at the energy minimum)

24
C8H14O2
H -0.063 -2.651 2.143
O 1.003 -0.877 2.038
H 1.680 -2.729 2.490
H 0.969 1.284 -2.493
H -0.204 -0.603 -0.434
H 0.667 2.315 -0.255
C 0.238 0.527 -2.197
H -3.065 0.848 -3.265
H 0.565 -2.044 3.693
H -1.427 1.940 -1.856
C -0.139 -0.038 2.164
C 0.130 1.264 1.470
H -1.836 -0.457 -3.712
H -0.353 0.127 3.224
H 0.407 -0.354 -2.816
H 0.133 2.159 2.077
C 0.418 1.348 0.169
H -1.006 -0.548 1.726
O 1.833 -0.383 -0.706
C 0.777 -2.142 2.625
H 1.975 -0.629 0.216
C 0.519 0.159 -0.748
C -2.068 0.445 -3.162
C -1.155 1.037 -2.393

Structure: C=CC[C@@H](O)/C=C\COC

17
C6H9FO
H 0.314 -1.454 -0.089
H -3.583 0.579 1.218
C 0.326 -0.414 -0.436
H -1.643 -0.807 1.667
C 1.706 -0.065 -0.880
H -1.433 -0.234 -1.233
H -0.097 1.527 0.372
H -2.511 1.839 0.393
C -2.597 0.888 0.903
F 3.944 -0.627 -1.197
C -1.521 0.140 1.151
H 2.611 -1.963 -0.480
O -0.528 -0.269 -1.560
H 0.567 0.378 1.540
C -0.135 0.491 0.712
C 2.695 -0.942 -0.821
H 1.885 0.933 -1.259

Structure: C=CC[C@@H](O)/C=C/F

21
C7H12OS
H -0.490 0.818 -3.773
C -0.420 -0.581 0.880
H 0.337 -0.836 -3.770
H 1.307 2.812 2.598
H 1.359 -0.278 -1.200
O 1.517 -0.961 -0.539
S -0.792 1.653 2.380
C 0.256 -1.457 -0.139
H -1.534 0.317 -1.639
H 0.180 3.155 3.918
C -0.313 -0.125 -3.276
C -0.648 -1.690 -1.361
H -1.593 -2.119 -1.020
C 0.084 0.573 1.319
H -1.378 -0.928 1.252
C 0.590 2.371 3.287
H 1.054 0.914 0.975
C -0.890 -0.417 -2.109
H -0.160 -2.417 -2.011
H 0.457 -2.428 0.318
H 1.078 1.626 3.909

Structure: C=CC[C@@H](O)/C=C/SC

21
C7H12OS
H 1.827 -0.906 -0.847
H 3.481 -2.109 0.487
C 0.694 0.339 0.485
C -3.684 1.467 -0.960
H 0.138 -1.395 -0.649
H -3.648 1.716 -2.018
H 2.231 0.189 1.656
H 1.050 1.941 -0.973
C 0.270 1.313 -0.563
C 2.678 -2.420 1.142
H -4.593 0.906 -0.758
S -2.301 0.398 -0.520
C 1.428 -2.001 0.945
H 0.646 -2.334 1.620
O 1.831 0.889 1.131
H -1.212 2.131 -1.816
H 2.926 -3.097 1.947
H -0.127 0.212 1.204
C 1.023 -1.033 -0.121
C -0.976 1.421 -1.033
H -3.679 2.373 -0.359

Structure: C=CC[C@@H](O)/C=C\SC

20
C6H12OSi
O 1.202 0.248 -1.598
C -0.955 -1.373 -0.735
Si -2.328 -2.473 -0.163
C 2.472 0.977 1.484
C -0.996 -0.043 -0.598
H 0.502 0.376 1.834
H -1.845 -3.434 0.849
H 1.248 2.530 -0.240
H -0.302 1.550 -1.811
C 0.534 1.802 0.144
H -0.071 -1.790 -1.208
C 0.094 0.904 -1.024
H -1.865 0.433 -0.149
H 2.890 0.362 2.269
H -2.898 -3.249 -1.282
H -0.337 2.345 0.517
C 1.161 1.001 1.242
H 1.725 -0.119 -0.877
H 3.157 1.586 0.909
H -3.386 -1.634 0.436

Structure: C=CC[C@@H](O)/C=C/[SiH3]